Computed bond dissociation enthalpy by substituent (gas phase, 298.15 K, ±2 kJ/mol)

substituent: molecule; product; bond dissociation enthalpy (kJ/mol)
- phenyl: COC(=O)C(c1ccccc1)c1ccccc1; COC(=O)C(c1cc[c]cc1)c1ccccc1 + [H]; 471.7
- hydroxy: COC(=O)C(O)c1ccccc1; COC(=O)C(O)c1cc[c]cc1 + [H]; 472.4
- methyl: COC(=O)C(C)c1ccccc1; COC(=O)C(C)c1cc[c]cc1 + [H]; 472.4
- amino: COC(=O)C(N)c1ccccc1; COC(=O)C(N)c1cc[c]cc1 + [H]; 472.6
- cyanomethyl: COC(=O)C(CC#N)c1ccccc1; COC(=O)C(CC#N)c1cc[c]cc1 + [H]; 473.2